Conformers, computed (isolated molecules, atoms numbered as in the SMILES, hydrogens last, ±0.4 kJ/mol)

CN(C)[C@]1(CO)CCCC[C@H]2CCC[C@H](Br)[C@@H]21:

{"conformer": "1", "shape": "C1-N2-C4-C5 -54°; N2-C4-C5-O6 83°; C4-C5-O6-H26 -174°; C10 on C11 equatorial; Br16 on C15 axial; C4 on C17 equatorial", "delta_e_kj_per_mol": 0.00}
{"conformer": "2", "shape": "C1-N2-C4-C5 160°; N2-C4-C5-O6 -53°; C4-C5-O6-H26 34°; hydrogen bond O6-H···N2 2.08 Å", "delta_e_kj_per_mol": 8.46}
{"conformer": "3", "shape": "C1-N2-C4-C5 -174°; N2-C4-C5-O6 166°; C4-C5-O6-H26 163°; C10 on C11 equatorial; Br16 on C15 axial; C4 on C17 equatorial", "delta_e_kj_per_mol": 8.88}
{"conformer": "4", "shape": "C1-N2-C4-C5 39°; N2-C4-C5-O6 60°; C4-C5-O6-H26 -46°; C10 on C11 equatorial; Br16 on C15 axial; C4 on C17 equatorial", "delta_e_kj_per_mol": 13.77}
{"conformer": "5", "shape": "C1-N2-C4-C5 -40°; N2-C4-C5-O6 -66°; C4-C5-O6-H26 61°", "delta_e_kj_per_mol": 14.36}

CN(C)[C@]1(CO)CCCC[C@H]2CCC[C@@H](Br)[C@H]21:

{"conformer": "1", "shape": "C1-N2-C4-C5 172°; N2-C4-C5-O6 -47°; C4-C5-O6-H26 28°; C10 on C11 axial; Br16 on C15 axial; C4 on C17 equatorial; hydrogen bond O6-H···N2 2.04 Å", "delta_e_kj_per_mol": 0.00}
{"conformer": "2", "shape": "C1-N2-C4-C5 37°; N2-C4-C5-O6 47°; C4-C5-O6-H26 110°; C10 on C11 axial; Br16 on C15 axial; C4 on C17 equatorial", "delta_e_kj_per_mol": 12.36}
{"conformer": "3", "shape": "C1-N2-C4-C5 177°; N2-C4-C5-O6 79°; C4-C5-O6-H26 107°; C10 on C11 axial; Br16 on C15 axial; C4 on C17 equatorial", "delta_e_kj_per_mol": 14.61}
{"conformer": "4", "shape": "C1-N2-C4-C5 -54°; N2-C4-C5-O6 71°; C4-C5-O6-H26 111°; C10 on C11 axial; Br16 on C15 axial; C4 on C17 equatorial", "delta_e_kj_per_mol": 18.99}
{"conformer": "5", "shape": "C1-N2-C4-C5 -164°; N2-C4-C5-O6 41°; C4-C5-O6-H26 -19°; C10 on C11 equatorial; Br16 on C15 equatorial; C4 on C17 axial; hydrogen bond O6-H···N2 2.05 Å", "delta_e_kj_per_mol": 23.16}

CN(C)[C@]1(CO)CCCC[C@@H]2CCC[C@H](Br)[C@H]21:

{"conformer": "1", "shape": "C1-N2-C4-C5 65°; N2-C4-C5-O6 38°; C4-C5-O6-H26 -24°; hydrogen bond O6-H···N2 2.01 Å", "delta_e_kj_per_mol": 0.00}
{"conformer": "2", "shape": "C1-N2-C4-C5 70°; N2-C4-C5-O6 40°; C4-C5-O6-H26 -28°; hydrogen bond O6-H···N2 2.02 Å", "delta_e_kj_per_mol": 9.83}
{"conformer": "3", "shape": "C1-N2-C4-C5 42°; N2-C4-C5-O6 54°; C4-C5-O6-H26 -77°", "delta_e_kj_per_mol": 23.96}
{"conformer": "4", "shape": "C1-N2-C4-C5 170°; N2-C4-C5-O6 53°; C4-C5-O6-H26 176°", "delta_e_kj_per_mol": 27.03}
{"conformer": "5", "shape": "C1-N2-C4-C5 -51°; N2-C4-C5-O6 -51°; C4-C5-O6-H26 28°; hydrogen bond O6-H···N2 2.11 Å", "delta_e_kj_per_mol": 30.19}

CN(C)[C@]1(COc2ccccc2)CN[C@](F)(S)C[C@@H]1Br:

{"conformer": "1", "shape": "C1-N2-C4-C5 58°; N2-C4-C5-O6 73°; C4-C5-O6-C7 -178°; C5-O6-C7-C8 178°; N14-C15-S17-H37 -62°", "delta_e_kj_per_mol": 0.00}
{"conformer": "2", "shape": "C1-N2-C4-C5 -68°; N2-C4-C5-O6 -86°; C4-C5-O6-C7 177°; C5-O6-C7-C8 179°; N14-C15-S17-H37 50°; N2 on C4 equatorial; C5 on C4 axial; F16 on C15 equatorial; S17 on C15 axial; Br20 on C19 axial", "delta_e_kj_per_mol": 5.28}
{"conformer": "3", "shape": "C1-N2-C4-C5 70°; N2-C4-C5-O6 -174°; C4-C5-O6-C7 180°; C5-O6-C7-C8 -1°; N14-C15-S17-H37 48°", "delta_e_kj_per_mol": 6.27}
{"conformer": "4", "shape": "C1-N2-C4-C5 -83°; N2-C4-C5-O6 72°; C4-C5-O6-C7 -116°; C5-O6-C7-C8 -152°; N14-C15-S17-H37 -175°; N2 on C4 equatorial; C5 on C4 axial; F16 on C15 equatorial; S17 on C15 axial; Br20 on C19 axial", "delta_e_kj_per_mol": 9.51}

CN(C)[C@]1(COc2ccccc2)CN[C@@](F)(S)C[C@H]1Br:

{"conformer": "1", "shape": "C1-N2-C4-C5 -166°; N2-C4-C5-O6 -101°; C4-C5-O6-C7 -179°; C5-O6-C7-C8 -4°; N14-C15-S17-H37 159°; N2 on C4 equatorial; C5 on C4 axial; F16 on C15 axial; S17 on C15 equatorial; Br20 on C19 equatorial", "delta_e_kj_per_mol": 0.00}
{"conformer": "2", "shape": "C1-N2-C4-C5 -157°; N2-C4-C5-O6 178°; C4-C5-O6-C7 177°; C5-O6-C7-C8 3°; N14-C15-S17-H37 53°; N2 on C4 equatorial; C5 on C4 axial; F16 on C15 axial; S17 on C15 equatorial; Br20 on C19 equatorial", "delta_e_kj_per_mol": 3.24}
{"conformer": "3", "shape": "C1-N2-C4-C5 -46°; N2-C4-C5-O6 -58°; C4-C5-O6-C7 179°; C5-O6-C7-C8 -178°; N14-C15-S17-H37 -158°", "delta_e_kj_per_mol": 6.11}
{"conformer": "4", "shape": "C1-N2-C4-C5 47°; N2-C4-C5-O6 -85°; C4-C5-O6-C7 174°; C5-O6-C7-C8 5°; N14-C15-S17-H37 -50°; N2 on C4 equatorial; C5 on C4 axial; F16 on C15 axial; S17 on C15 equatorial; Br20 on C19 equatorial", "delta_e_kj_per_mol": 7.64}
{"conformer": "5", "shape": "C1-N2-C4-C5 54°; N2-C4-C5-O6 -178°; C4-C5-O6-C7 -178°; C5-O6-C7-C8 -2°; N14-C15-S17-H37 -47°; N2 on C4 equatorial; C5 on C4 axial; F16 on C15 axial; S17 on C15 equatorial; Br20 on C19 equatorial", "delta_e_kj_per_mol": 9.37}